## Bonds broken and formed (computed, isolated molecules, 298.15 K, bond dissociation enthalpies in kcal/mol, machine-learned potential, ±0.5 kcal/mol)

C=COCCN + CCl → CCN + C=COCCl; broken C-C in C=COCCN 82.3, C-Cl in CCl 83.6; formed C-C in CCN 82.5, C-Cl in C=COCCl 82.7; ΔH 165.9 - 165.2 = 0.7 kcal/mol